**Isomers of C9H16O3, computed (gas phase, 298.15 K, ±0.2 kcal/mol)**

isomer: ΔH relative to the lowest isomer listed (kcal/mol)
COC(=O)[C@H]1CO[C@@H](C(C)C)C1: 0.5
COC(=O)[C@H]1CO[C@H](C(C)C)C1: 0.0